Reaction enthalpies from bond strengths (computed, gas phase, 298.15 K, bond dissociation enthalpies in kJ/mol, ±3 kJ/mol)

CS(=O)(=O)c1ccc2cc(CN)oc2c1 + ClCl -> NCCl + CS(=O)(=O)c1ccc2cc(Cl)oc2c1; broken C-C in CS(=O)(=O)c1ccc2cc(CN)oc2c1 442, Cl-Cl in ClCl 242; formed C-Cl in NCCl 343, C-Cl in CS(=O)(=O)c1ccc2cc(Cl)oc2c1 423; ΔH 684 - 766 = -82 kJ/mol

COC(=O)C1CCN(F)C(=O)C1 + N -> CN + O=C(O)C1CCN(F)C(=O)C1; broken C-O in COC(=O)C1CCN(F)C(=O)C1 373, N-H in N 449; formed C-N in CN 352, O-H in O=C(O)C1CCN(F)C(=O)C1 463; ΔH 822 - 815 = 7 kJ/mol